## Calculated electron affinities of radicals (isolated molecules, 298.15 K, from a machine-learned potential, ±2 kJ/mol)

radical: anion, electron affinity (kJ/mol)
[CH2]C(=O)CC(O)CC(C)=O: [CH2-]C(=O)CC(O)CC(C)=O, 246.0
CC(=O)[CH]C(O)CC(C)=O: CC(=O)[CH-]C(O)CC(C)=O, 237.6
CC(=O)CC([O])CC(C)=O: CC(=O)CC([O-])CC(C)=O, 273.6
[CH2]C(=O)CC(O)CCO: [CH2-]C(=O)CC(O)CCO, 258.2
CC(=O)[CH]C(O)CCO: CC(=O)[CH-]C(O)CCO, 240.7
CC(=O)CC([O])CCO: CC(=O)CC([O-])CCO, 301.1